# Torsional energies, calculated (gas phase, the rest relaxed at each angle, atoms numbered as in the SMILES, hydrogens last, ±0.1 kcal/mol)

## C1CC([C@@H]2CSCS2)C1

C2-C3-C4-C5 angle (degrees): energy (kcal/mol)
0: 4.9
15: 4.6
30: 3.1
45: 1.5
60: 0.9
75: 1.4
90: 1.7
105: 2.8
120: 3.7
135: 3.7
150: 2.5
165: 0.9
180: 0.0
195: 0.1
210: 1.3
225: 2.7
240: 3.9
255: 3.9
270: 3.0
285: 2.0
300: 1.4
315: 1.4
330: 1.9
345: 3.5

## C=CC(=C)[S@@](C)=O

C1-C2-C3-C4 angle (degrees): energy (kcal/mol)
0: 2.2
15: 1.7
30: 1.3
45: 1.2
60: 1.7
75: 2.4
90: 3.3
105: 4.0
120: 4.6
135: 4.5
150: 2.7
165: 1.1
180: 0.2
195: 0.0
210: 0.5
225: 1.3
240: 2.2
255: 2.9
270: 3.2
285: 3.1
300: 2.7
315: 2.4
330: 2.3
345: 2.4

## S[C@H]1C=C[C@@H]([C@@H]2CO2)C=C1

C4-C5-C6-C7 angle (degrees): energy (kcal/mol)
0: 1.8
15: 0.6
30: 0.3
45: 0.8
60: 2.0
75: 3.3
90: 3.8
105: 2.6
120: 0.9
135: 0.1
150: 0.4
165: 1.7
180: 3.0
195: 4.1
210: 4.4
225: 3.3
240: 1.5
255: 0.3
270: 0.0
285: 0.5
300: 1.8
315: 3.3
330: 4.0
345: 3.2

## C=CC[C@@H]1CS1

C2-C3-C4-C5 angle (degrees): energy (kcal/mol)
0: 2.6
15: 2.0
30: 2.0
45: 2.1
60: 2.8
75: 3.9
90: 4.6
105: 4.1
120: 2.4
135: 0.7
150: 0.0
165: 0.3
180: 1.4
195: 2.8
210: 3.8
225: 3.6
240: 2.5
255: 1.2
270: 0.5
285: 0.6
300: 1.5
315: 2.7
330: 3.5
345: 3.3

## ClC[C@@H]1CN1

Cl1-C2-C3-C4 angle (degrees): energy (kcal/mol)
0: 2.9
15: 2.3
30: 2.2
45: 2.9
60: 4.3
75: 5.6
90: 6.0
105: 4.8
120: 2.8
135: 1.1
150: 0.3
165: 0.6
180: 1.6
195: 2.8
210: 3.5
225: 2.9
240: 1.6
255: 0.5
270: 0.0
285: 0.3
300: 1.3
315: 2.6
330: 3.5
345: 3.5